Computed enthalpies of homolysis (isolated molecules, 298.15 K, some bonds left out, from a machine-learned potential, ±0.6 kcal/mol)

**CC1Cc2cccc(C(=O)c3nnc[nH]3)c2CC1C(=O)O**

{"bond": "C-C", "radicals_formed": "[CH3] + O=C(c1nnc[nH]1)c1cccc2c1CC(C(=O)O)[CH]C2", "enthalpy_of_homolysis_kcal_per_mol": 89.0}
{"bond": "C-C", "radicals_formed": "CC1Cc2ccc[c]c2CC1C(=O)O + O=[C]c1nnc[nH]1", "enthalpy_of_homolysis_kcal_per_mol": 101.4}
{"bond": "C-C", "radicals_formed": "CC1Cc2cccc([C]=O)c2CC1C(=O)O + [c]1nnc[nH]1", "enthalpy_of_homolysis_kcal_per_mol": 105.0}
{"bond": "C-C", "radicals_formed": "CC1[CH]Cc2c(cccc2C(=O)c2nnc[nH]2)C1 + O=[C]O", "enthalpy_of_homolysis_kcal_per_mol": 91.6}
{"bond": "C-O", "radicals_formed": "CC1Cc2cccc(C(=O)c3nnc[nH]3)c2CC1[C]=O + [OH]", "enthalpy_of_homolysis_kcal_per_mol": 109.0}
{"bond": "C-H", "radicals_formed": "[CH2]C1Cc2cccc(C(=O)c3nnc[nH]3)c2CC1C(=O)O + [H]", "enthalpy_of_homolysis_kcal_per_mol": 102.0}
{"bond": "C-H", "radicals_formed": "C[C]1Cc2cccc(C(=O)c3nnc[nH]3)c2CC1C(=O)O + [H]", "enthalpy_of_homolysis_kcal_per_mol": 97.3}
{"bond": "C-H", "radicals_formed": "CC1[CH]c2cccc(C(=O)c3nnc[nH]3)c2CC1C(=O)O + [H]", "enthalpy_of_homolysis_kcal_per_mol": 87.5}
{"bond": "C-H", "radicals_formed": "CC1Cc2[c]ccc(C(=O)c3nnc[nH]3)c2CC1C(=O)O + [H]", "enthalpy_of_homolysis_kcal_per_mol": 112.3}
{"bond": "C-H", "radicals_formed": "CC1Cc2c[c]cc(C(=O)c3nnc[nH]3)c2CC1C(=O)O + [H]", "enthalpy_of_homolysis_kcal_per_mol": 113.3}
{"bond": "C-H", "radicals_formed": "CC1Cc2cc[c]c(C(=O)c3nnc[nH]3)c2CC1C(=O)O + [H]", "enthalpy_of_homolysis_kcal_per_mol": 112.8}
{"bond": "C-H", "radicals_formed": "CC1Cc2cccc(C(=O)c3nn[c][nH]3)c2CC1C(=O)O + [H]", "enthalpy_of_homolysis_kcal_per_mol": 119.2}
{"bond": "N-H", "radicals_formed": "CC1Cc2cccc(C(=O)C3=NN=C[N]3)c2CC1C(=O)O + [H]", "enthalpy_of_homolysis_kcal_per_mol": 109.6}
{"bond": "C-H", "radicals_formed": "CC1Cc2cccc(C(=O)c3nnc[nH]3)c2[CH]C1C(=O)O + [H]", "enthalpy_of_homolysis_kcal_per_mol": 86.7}
{"bond": "C-H", "radicals_formed": "CC1Cc2cccc(C(=O)c3nnc[nH]3)c2C[C]1C(=O)O + [H]", "enthalpy_of_homolysis_kcal_per_mol": 90.3}
{"bond": "O-H", "radicals_formed": "CC1Cc2cccc(C(=O)c3nnc[nH]3)c2CC1C([O])=O + [H]", "enthalpy_of_homolysis_kcal_per_mol": 109.1}

**CC1Cc2cccnc2NC1O**

{"bond": "C-C", "radicals_formed": "[CH3] + OC1[CH]Cc2cccnc2N1", "enthalpy_of_homolysis_kcal_per_mol": 90.6}
{"bond": "C-O", "radicals_formed": "CC1[CH]Nc2ncccc2C1 + [OH]", "enthalpy_of_homolysis_kcal_per_mol": 91.1}
{"bond": "C-H", "radicals_formed": "[CH2]C1Cc2cccnc2NC1O + [H]", "enthalpy_of_homolysis_kcal_per_mol": 102.0}
{"bond": "C-H", "radicals_formed": "C[C]1Cc2cccnc2NC1O + [H]", "enthalpy_of_homolysis_kcal_per_mol": 98.6}
{"bond": "C-H", "radicals_formed": "CC1[CH]c2cccnc2NC1O + [H]", "enthalpy_of_homolysis_kcal_per_mol": 85.4}
{"bond": "C-H", "radicals_formed": "CC1Cc2[c]ccnc2NC1O + [H]", "enthalpy_of_homolysis_kcal_per_mol": 112.0}
{"bond": "C-H", "radicals_formed": "CC1Cc2c[c]cnc2NC1O + [H]", "enthalpy_of_homolysis_kcal_per_mol": 114.3}
{"bond": "C-H", "radicals_formed": "CC1Cc2cc[c]nc2NC1O + [H]", "enthalpy_of_homolysis_kcal_per_mol": 107.8}
{"bond": "N-H", "radicals_formed": "CC1Cc2cccnc2[N]C1O + [H]", "enthalpy_of_homolysis_kcal_per_mol": 94.5}
{"bond": "C-H", "radicals_formed": "CC1Cc2cccnc2N[C]1O + [H]", "enthalpy_of_homolysis_kcal_per_mol": 92.2}
{"bond": "O-H", "radicals_formed": "CC1Cc2cccnc2NC1[O] + [H]", "enthalpy_of_homolysis_kcal_per_mol": 106.6}

**CC1Cc2cnoc2C1**

{"bond": "C-C", "radicals_formed": "[CH3] + [CH]1Cc2cnoc2C1", "enthalpy_of_homolysis_kcal_per_mol": 87.1}
{"bond": "C-H", "radicals_formed": "[CH2]C1Cc2cnoc2C1 + [H]", "enthalpy_of_homolysis_kcal_per_mol": 101.9}
{"bond": "C-H", "radicals_formed": "C[C]1Cc2cnoc2C1 + [H]", "enthalpy_of_homolysis_kcal_per_mol": 95.2}
{"bond": "C-H", "radicals_formed": "CC1[CH]c2cnoc2C1 + [H]", "enthalpy_of_homolysis_kcal_per_mol": 90.6}
{"bond": "C-H", "radicals_formed": "CC1Cc2[c]noc2C1 + [H]", "enthalpy_of_homolysis_kcal_per_mol": 115.9}
{"bond": "C-H", "radicals_formed": "CC1[CH]c2oncc2C1 + [H]", "enthalpy_of_homolysis_kcal_per_mol": 86.2}

**CC1Cc2nnccc2O1**

{"bond": "C-C", "radicals_formed": "[CH3] + [CH]1Cc2nnccc2O1", "enthalpy_of_homolysis_kcal_per_mol": 88.8}
{"bond": "C-H", "radicals_formed": "[CH2]C1Cc2nnccc2O1 + [H]", "enthalpy_of_homolysis_kcal_per_mol": 103.2}
{"bond": "C-H", "radicals_formed": "C[C]1Cc2nnccc2O1 + [H]", "enthalpy_of_homolysis_kcal_per_mol": 94.8}
{"bond": "C-H", "radicals_formed": "CC1[CH]c2nnccc2O1 + [H]", "enthalpy_of_homolysis_kcal_per_mol": 88.0}
{"bond": "C-H", "radicals_formed": "CC1Cc2nn[c]cc2O1 + [H]", "enthalpy_of_homolysis_kcal_per_mol": 108.3}
{"bond": "C-H", "radicals_formed": "CC1Cc2nnc[c]c2O1 + [H]", "enthalpy_of_homolysis_kcal_per_mol": 113.4}

**CC1NC(C=Cn2ncnn2)(NS(=O)(=O)c2ncncc2F)CO1**

{"bond": "C-C", "radicals_formed": "[CH3] + O=S(=O)(NC1(C=Cn2ncnn2)CO[CH]N1)c1ncncc1F", "enthalpy_of_homolysis_kcal_per_mol": 92.3}
{"bond": "C-C", "radicals_formed": "CC1N[C](NS(=O)(=O)c2ncncc2F)CO1 + [CH]=Cn1ncnn1", "enthalpy_of_homolysis_kcal_per_mol": 99.0}
{"bond": "C-N", "radicals_formed": "[CH]=CC1(NS(=O)(=O)c2ncncc2F)COC(C)N1 + C1=N[N]N=N1", "enthalpy_of_homolysis_kcal_per_mol": 115.4}
{"bond": "C-N", "radicals_formed": "CC1N[C](C=Cn2ncnn2)CO1 + [NH]S(=O)(=O)c1ncncc1F", "enthalpy_of_homolysis_kcal_per_mol": 71.5}
{"bond": "N-S", "radicals_formed": "CC1NC([NH])(C=Cn2ncnn2)CO1 + O=[S](=O)c1ncncc1F", "enthalpy_of_homolysis_kcal_per_mol": 78.8}
{"bond": "C-S", "radicals_formed": "CC1NC(C=Cn2ncnn2)(N[S](=O)=O)CO1 + Fc1[c]ncnc1", "enthalpy_of_homolysis_kcal_per_mol": 76.2}
{"bond": "C-F", "radicals_formed": "CC1NC(C=Cn2ncnn2)(NS(=O)(=O)c2[c]cncn2)CO1 + [F]", "enthalpy_of_homolysis_kcal_per_mol": 122.8}
{"bond": "C-H", "radicals_formed": "C[C]1NC(C=Cn2ncnn2)(NS(=O)(=O)c2ncncc2F)CO1 + [H]", "enthalpy_of_homolysis_kcal_per_mol": 93.3}
{"bond": "N-H", "radicals_formed": "CC1[N]C(C=Cn2ncnn2)(NS(=O)(=O)c2ncncc2F)CO1 + [H]", "enthalpy_of_homolysis_kcal_per_mol": 96.5}
{"bond": "C-H", "radicals_formed": "CC1NC([C]=Cn2ncnn2)(NS(=O)(=O)c2ncncc2F)CO1 + [H]", "enthalpy_of_homolysis_kcal_per_mol": 111.4}
{"bond": "C-H", "radicals_formed": "CC1NC(C=[C]n2ncnn2)(NS(=O)(=O)c2ncncc2F)CO1 + [H]", "enthalpy_of_homolysis_kcal_per_mol": 116.0}
{"bond": "C-H", "radicals_formed": "CC1NC(C=Cn2n[c]nn2)(NS(=O)(=O)c2ncncc2F)CO1 + [H]", "enthalpy_of_homolysis_kcal_per_mol": 121.7}
{"bond": "N-H", "radicals_formed": "CC1NC(C=Cn2ncnn2)([N]S(=O)(=O)c2ncncc2F)CO1 + [H]", "enthalpy_of_homolysis_kcal_per_mol": 107.4}
{"bond": "C-H", "radicals_formed": "CC1NC(C=Cn2ncnn2)(NS(=O)(=O)c2n[c]ncc2F)CO1 + [H]", "enthalpy_of_homolysis_kcal_per_mol": 111.0}
{"bond": "C-H", "radicals_formed": "CC1NC(C=Cn2ncnn2)(NS(=O)(=O)c2ncn[c]c2F)CO1 + [H]", "enthalpy_of_homolysis_kcal_per_mol": 108.4}
{"bond": "C-H", "radicals_formed": "CC1NC(C=Cn2ncnn2)(NS(=O)(=O)c2ncncc2F)[CH]O1 + [H]", "enthalpy_of_homolysis_kcal_per_mol": 96.2}

**CC1NC(CCCc2nc(B(O)O)ns2)CCC1O**

{"bond": "C-C", "radicals_formed": "[CH3] + OB(O)c1nsc(CCCC2CCC(O)[CH]N2)n1", "enthalpy_of_homolysis_kcal_per_mol": 85.2}
{"bond": "C-C", "radicals_formed": "CC1N[CH]CCC1O + [CH2]CCc1nc(B(O)O)ns1", "enthalpy_of_homolysis_kcal_per_mol": 81.9}
{"bond": "C-C", "radicals_formed": "[CH2]C1CCC(O)C(C)N1 + [CH2]Cc1nc(B(O)O)ns1", "enthalpy_of_homolysis_kcal_per_mol": 89.8}
{"bond": "C-C", "radicals_formed": "[CH2]CC1CCC(O)C(C)N1 + [CH2]c1nc(B(O)O)ns1", "enthalpy_of_homolysis_kcal_per_mol": 77.4}
{"bond": "C-C", "radicals_formed": "[CH2]CCC1CCC(O)C(C)N1 + OB(O)c1n[c]sn1", "enthalpy_of_homolysis_kcal_per_mol": 106.0}
{"bond": "C-B", "radicals_formed": "CC1NC(CCCc2n[c]ns2)CCC1O + O[B]O", "enthalpy_of_homolysis_kcal_per_mol": 120.8}
{"bond": "B-O", "radicals_formed": "CC1NC(CCCc2nc([B]O)ns2)CCC1O + [OH]", "enthalpy_of_homolysis_kcal_per_mol": 152.9}
{"bond": "C-O", "radicals_formed": "CC1[CH]CCC(CCCc2nc(B(O)O)ns2)N1 + [OH]", "enthalpy_of_homolysis_kcal_per_mol": 96.6}
{"bond": "C-H", "radicals_formed": "[CH2]C1NC(CCCc2nc(B(O)O)ns2)CCC1O + [H]", "enthalpy_of_homolysis_kcal_per_mol": 101.0}
{"bond": "C-H", "radicals_formed": "C[C]1NC(CCCc2nc(B(O)O)ns2)CCC1O + [H]", "enthalpy_of_homolysis_kcal_per_mol": 93.0}
{"bond": "N-H", "radicals_formed": "CC1[N]C(CCCc2nc(B(O)O)ns2)CCC1O + [H]", "enthalpy_of_homolysis_kcal_per_mol": 96.5}
{"bond": "C-H", "radicals_formed": "CC1N[C](CCCc2nc(B(O)O)ns2)CCC1O + [H]", "enthalpy_of_homolysis_kcal_per_mol": 89.2}
{"bond": "C-H", "radicals_formed": "CC1NC([CH]CCc2nc(B(O)O)ns2)CCC1O + [H]", "enthalpy_of_homolysis_kcal_per_mol": 99.1}
{"bond": "C-H", "radicals_formed": "CC1NC(C[CH]Cc2nc(B(O)O)ns2)CCC1O + [H]", "enthalpy_of_homolysis_kcal_per_mol": 98.5}
{"bond": "C-H", "radicals_formed": "CC1NC(CC[CH]c2nc(B(O)O)ns2)CCC1O + [H]", "enthalpy_of_homolysis_kcal_per_mol": 88.1}
{"bond": "O-H", "radicals_formed": "CC1NC(CCCc2nc(B([O])O)ns2)CCC1O + [H]", "enthalpy_of_homolysis_kcal_per_mol": 118.1}
{"bond": "C-H", "radicals_formed": "CC1NC(CCCc2nc(B(O)O)ns2)[CH]CC1O + [H]", "enthalpy_of_homolysis_kcal_per_mol": 99.9}
{"bond": "C-H", "radicals_formed": "CC1NC(CCCc2nc(B(O)O)ns2)C[CH]C1O + [H]", "enthalpy_of_homolysis_kcal_per_mol": 98.6}
{"bond": "C-H", "radicals_formed": "CC1NC(CCCc2nc(B(O)O)ns2)CC[C]1O + [H]", "enthalpy_of_homolysis_kcal_per_mol": 95.8}
{"bond": "O-H", "radicals_formed": "CC1NC(CCCc2nc(B(O)O)ns2)CCC1[O] + [H]", "enthalpy_of_homolysis_kcal_per_mol": 104.6}